# Conformers of CN[C@]1(CBr)C[C@H]2CSCC[C@@]2(C(=O)O)CO1 (computed, gas phase, atoms numbered as in the SMILES, hydrogens last, machine-learned potential, ±0.4 kJ/mol)

{"conformer": "1", "shape": "C1-N2-C3-C4 45°; N2-C3-C4-Br5 55°; C11-C12-C13-O14 -122°; C12-C13-O15-H33 179°", "relative_energy_kj_per_mol": 0.0}
{"conformer": "2", "shape": "C1-N2-C3-C4 -49°; N2-C3-C4-Br5 -57°; C11-C12-C13-O14 -4°; C12-C13-O15-H33 -1°; hydrogen bond O15-H···N2 1.86 Å", "relative_energy_kj_per_mol": 2.0}
{"conformer": "3", "shape": "C1-N2-C3-C4 178°; N2-C3-C4-Br5 58°; C11-C12-C13-O14 -120°; C12-C13-O15-H33 -179°", "relative_energy_kj_per_mol": 2.3}
{"conformer": "4", "shape": "C1-N2-C3-C4 49°; N2-C3-C4-Br5 52°; C11-C12-C13-O14 -14°; C12-C13-O15-H33 -2°; hydrogen bond O15-H···O17 2.01 Å", "relative_energy_kj_per_mol": 2.5}
{"conformer": "5", "shape": "C1-N2-C3-C4 -58°; N2-C3-C4-Br5 -56°; C11-C12-C13-O14 13°; C12-C13-O15-H33 -179°", "relative_energy_kj_per_mol": 5.1}